## Calculated reaction thermochemistry (gas phase, 298.15 K, ±0.7 kcal/mol)

reaction	heat of reaction (kcal/mol)
C=CCNc1cccc(C(=O)OC)c1 + O ⇌ COC(=O)c1cccc(NCC(C)O)c1	-14.1
C=CCNc1cccc(C(=O)OC)c1 + ClCl ⇌ C=CCNc1cc(C(=O)OC)ccc1Cl + Cl	-30.9
C=CCNc1cccc(C(=O)OC)c1 + ClCl ⇌ C=CCNc1cccc(C(=O)OC)c1Cl + Cl	-25.2
C=CCNc1cccc(C(=O)OC)c1 + ClCl ⇌ C=CCNc1cccc(C(=O)OCCl)c1 + Cl	-27.1
CC(=O)c1ccccc1CN + CN ⇌ CN=C(C)c1ccccc1CN + O	-0.6
CC(=O)c1ccccc1CN + [H][H] ⇌ CC(O)c1ccccc1CN	-15.1
CC(=O)c1ccccc1CN + O[N+](=O)[O-] ⇌ CC(=O)c1c(CN)cccc1[N+](=O)[O-] + O	-26.6
CC(=O)c1ccccc1CN + C ⇌ CC(=O)c1ccccc1C + CN	4.9
CS(=O)C=CO + O ⇌ CS(=O)CC(O)O	-12.6
CS(=O)C=CO + BrBr ⇌ CS(=O)C(Br)C(O)Br	-22.0
CS(=O)C=CO + O ⇌ CS(=O)C(O)CO	-6.0
CS(=O)C=CO + Br ⇌ CS(=O)CC(O)Br	-13.4